Reaction enthalpies from bond strengths (computed, isolated molecules, 298.15 K, bond dissociation enthalpies in kJ/mol, ±3 kJ/mol)

C#CCNS(=O)(=O)c1cccc(CC)c1 + chlorine (ClCl) → C#CCNS(=O)(=O)c1cc(Cl)cc(CC)c1 + hydrogen chloride (Cl)
Broken: C-H in C#CCNS(=O)(=O)c1cccc(CC)c1 472.8, Cl-Cl in chlorine (ClCl) 242.0
Formed: C-Cl in C#CCNS(=O)(=O)c1cc(Cl)cc(CC)c1 404.2, H-Cl in hydrogen chloride (Cl) 431.1
ΔH = 714.8 - 835.3 = -120.5 kJ/mol